**Tautomers (calculated, gas phase, 298.15 K, ±0.3 to 0.9 kcal/mol)**

tautomer A: tautomer B | ΔH (A to B) (kcal/mol) | ΔG (A to B) (kcal/mol)
N=C(O)c1cnc(C(F)(F)F)nc1: NC(=O)c1cnc(C(F)(F)F)nc1 | -11.4 | -11.8
N=C(O)c1ccc(Cc2ccccc2)o1: NC(=O)c1ccc(Cc2ccccc2)o1 | -11.6 | -12.3
NC(=O)C1C=CC(=Cc2ccccc2)O1: NC(=O)c1ccc(Cc2ccccc2)o1 | -10.7 | -11.3
N=C(O)C1C=CC(=Cc2ccccc2)O1: NC(=O)c1ccc(Cc2ccccc2)o1 | -23.6 | -24.5
NC(O)=c1ccc(=Cc2ccccc2)o1: NC(=O)c1ccc(Cc2ccccc2)o1 | -29.7 | -30.1
C=Cc1cccc(C=CC=CO)c1: C=Cc1cccc(C=CCC=O)c1 | -2.9 | -3.2
CCN1CC(C2CC2)C=C1O: CCN1CC(C2CC2)CC1=O | -28.0 | -28.3
C=C(O)C=C(O)N(C)CC(C)(C)C: CC(=O)CC(=O)N(C)CC(C)(C)C | -28.2 | -28.7
CC(=O)C=C(O)N(C)CC(C)(C)C: CC(=O)CC(=O)N(C)CC(C)(C)C | -1.5 | -2.0
C=C(O)CC(=O)N(C)CC(C)(C)C: CC(=O)CC(=O)N(C)CC(C)(C)C | -9.9 | -10.8
CC(O)=CC(=O)N(C)CC(C)(C)C: CC(=O)CC(=O)N(C)CC(C)(C)C | 2.2 | 1.5
C=C(O)CCO[SiH3]: CC(=O)CCO[SiH3] | -10.4 | -11.3
CC(O)=CCO[SiH3]: CC(=O)CCO[SiH3] | -8.6 | -9.1
CSC1CC(OCC2CCC2)OC1=C(O)c1nnno1: CSC1CC(OCC2CCC2)OC1C(=O)c1nnno1 | -0.1 | -0.5